## Conformers (computed, isolated molecules, atoms numbered as in the SMILES, hydrogens last, ±0.4 kJ/mol)

### NC(=O)C/N=C/C(=O)O

conformer,shape,energy above the lowest (kJ/mol)
1,H10-N1-C2-O3 0°; N1-C2-C4-N5 12°; C2-C4-N5-C6 130°; N5-C6-C7-O8 177°; C6-C7-O9-H15 -1°; hydrogen bond O9-H···N5 2.07 Å,0.0
2,H10-N1-C2-O3 179°; N1-C2-C4-N5 15°; C2-C4-N5-C6 136°; N5-C6-C7-O8 -174°; C6-C7-O9-H15 -180°,2.9
3,H10-N1-C2-O3 180°; N1-C2-C4-N5 -1°; C2-C4-N5-C6 -177°; N5-C6-C7-O8 178°; C6-C7-O9-H15 180°,6.4

### NC(=O)C/N=C\C(=O)O

conformer,shape,energy above the lowest (kJ/mol)
1,H10-N1-C2-O3 1°; N1-C2-C4-N5 3°; C2-C4-N5-C6 177°; N5-C6-C7-O8 4°; C6-C7-O9-H15 -180°,0.0
2,H10-N1-C2-O3 174°; N1-C2-C4-N5 117°; C2-C4-N5-C6 93°; N5-C6-C7-O8 126°; C6-C7-O9-H15 0°; hydrogen bond O9-H···O3 1.68 Å,0.0
3,H10-N1-C2-O3 1°; N1-C2-C4-N5 2°; C2-C4-N5-C6 178°; N5-C6-C7-O8 -176°; C6-C7-O9-H15 180°,5.0
4,H10-N1-C2-O3 8°; N1-C2-C4-N5 -154°; C2-C4-N5-C6 -67°; N5-C6-C7-O8 -30°; C6-C7-O9-H15 -179°,8.7